# Bond strengths, calculated (isolated molecules, 298.15 K, ±3 kJ/mol)

## CC(=O)OCC(=O)Nc1cccc(C)c1

bond: radicals formed, bond dissociation enthalpy (kJ/mol)
- C-O: CC([O])=O + [CH2]C(=O)Nc1cccc(C)c1, 351
- C-N: CC(=O)OC[C]=O + Cc1cccc([NH])c1, 355
- C-C: [CH2]OC(C)=O + Cc1cccc(N[C]=O)c1, 359
- C-H: [CH2]c1cccc(NC(=O)COC(C)=O)c1 + hydrogen atom ([H]), 375
- C-H: CC(=O)O[CH]C(=O)Nc1cccc(C)c1 + hydrogen atom ([H]), 387
- N-H: CC(=O)OCC(=O)[N]c1cccc(C)c1 + hydrogen atom ([H]), 398
- C-C: methyl radical ([CH3]) + Cc1cccc(NC(=O)CO[C]=O)c1, 398
- C-O: acetyl radical (C[C]=O) + Cc1cccc(NC(=O)C[O])c1, 409
- C-H: [CH2]C(=O)OCC(=O)Nc1cccc(C)c1 + hydrogen atom ([H]), 412
- C-C: CC(=O)OCC(=O)Nc1c[c]ccc1 + methyl radical ([CH3]), 432
- C-N: CC(=O)OCC([NH])=O + Cc1c[c]ccc1, 466
- C-H: CC(=O)OCC(=O)Nc1c[c]cc(C)c1 + hydrogen atom ([H]), 471
- C-H: CC(=O)OCC(=O)Nc1[c]c(C)ccc1 + hydrogen atom ([H]), 473
- C-H: CC(=O)OCC(=O)Nc1cc[c]c(C)c1 + hydrogen atom ([H]), 474
- C-H: CC(=O)OCC(=O)Nc1[c]ccc(C)c1 + hydrogen atom ([H]), 474

## CC(=O)OCC(=O)Nc1cccc(C2CC2)c1

- C-O: CC([O])=O + [CH2]C(=O)Nc1cccc(C2CC2)c1, 351
- C-N: CC(=O)OC[C]=O + [NH]c1cccc(C2CC2)c1, 356
- C-C: [CH2]OC(C)=O + O=[C]Nc1cccc(C2CC2)c1, 358
- C-H: CC(=O)O[CH]C(=O)Nc1cccc(C2CC2)c1 + hydrogen atom ([H]), 391
- C-C: methyl radical ([CH3]) + O=[C]OCC(=O)Nc1cccc(C2CC2)c1, 397
- N-H: CC(=O)OCC(=O)[N]c1cccc(C2CC2)c1 + hydrogen atom ([H]), 399
- C-O: acetyl radical (C[C]=O) + [O]CC(=O)Nc1cccc(C2CC2)c1, 408
- C-H: CC(=O)OCC(=O)Nc1cccc([C]2CC2)c1 + hydrogen atom ([H]), 409
- C-H: [CH2]C(=O)OCC(=O)Nc1cccc(C2CC2)c1 + hydrogen atom ([H]), 413
- C-H: CC(=O)OCC(=O)Nc1cccc(C2[CH]C2)c1 + hydrogen atom ([H]), 451
- C-N: CC(=O)OCC([NH])=O + [c]1cccc(C2CC2)c1, 466
- C-H: CC(=O)OCC(=O)Nc1c[c]cc(C2CC2)c1 + hydrogen atom ([H]), 471
- C-C: CC(=O)OCC(=O)Nc1c[c]ccc1 + [CH]1CC1, 471
- C-H: CC(=O)OCC(=O)Nc1cc[c]c(C2CC2)c1 + hydrogen atom ([H]), 472
- C-H: CC(=O)OCC(=O)Nc1[c]c(C2CC2)ccc1 + hydrogen atom ([H]), 475
- C-H: CC(=O)OCC(=O)Nc1[c]ccc(C2CC2)c1 + hydrogen atom ([H]), 477

## CC(=O)OCC(=O)Nc1cccc(C=O)c1

- C-O: CC([O])=O + [CH2]C(=O)Nc1cccc(C=O)c1, 352
- C-N: CC(=O)OC[C]=O + [NH]c1cccc(C=O)c1, 359
- C-C: [CH2]OC(C)=O + O=[C]Nc1cccc(C=O)c1, 361
- C-H: CC(=O)OCC(=O)Nc1cccc([C]=O)c1 + hydrogen atom ([H]), 381
- C-H: CC(=O)O[CH]C(=O)Nc1cccc(C=O)c1 + hydrogen atom ([H]), 392
- C-C: methyl radical ([CH3]) + O=[C]OCC(=O)Nc1cccc(C=O)c1, 399
- C-O: acetyl radical (C[C]=O) + [O]CC(=O)Nc1cccc(C=O)c1, 410
- C-H: [CH2]C(=O)OCC(=O)Nc1cccc(C=O)c1 + hydrogen atom ([H]), 412
- C-C: CC(=O)OCC(=O)Nc1c[c]ccc1 + formyl radical ([CH]=O), 415
- N-H: CC(=O)OCC(=O)[N]c1cccc(C=O)c1 + hydrogen atom ([H]), 418
- C-N: CC(=O)OCC([NH])=O + O=Cc1c[c]ccc1, 468
- C-H: CC(=O)OCC(=O)Nc1c[c]cc(C=O)c1 + hydrogen atom ([H]), 473
- C-H: CC(=O)OCC(=O)Nc1[c]ccc(C=O)c1 + hydrogen atom ([H]), 474
- C-H: CC(=O)OCC(=O)Nc1[c]c(C=O)ccc1 + hydrogen atom ([H]), 477
- C-H: CC(=O)OCC(=O)Nc1cc[c]c(C=O)c1 + hydrogen atom ([H]), 477